# Electron affinities of radicals, computed (gas phase, 298.15 K, from a machine-learned potential, ±0.02 eV)

radical                                 anion                                    electron affinity (eV)
CSC1CC([NH])CO1                         CSC1CC([NH-])CO1                         1.183
COC(=O)c1nc([NH])co1                    COC(=O)c1nc([NH-])co1                    1.795
[CH2]S(=O)[SiH2]C                       [CH2-]S(=O)[SiH2]C                       1.872
[O]c1cscc1Br                            [O-]c1cscc1Br                            2.379
[CH2]C(=O)c1cc2cccc(S(C)(=O)=O)c2[nH]1  [CH2-]C(=O)c1cc2cccc(S(C)(=O)=O)c2[nH]1  2.557
[CH2]S(=O)(=O)c1cccc2cc(C(C)=O)[nH]c12  [CH2-]S(=O)(=O)c1cccc2cc(C(C)=O)[nH]c12  2.639
Cc1cc([S])no1                           Cc1cc([S-])no1                           2.675
COC(C)([O])c1ccco1                      COC(C)([O-])c1ccco1                      2.774
[NH]c1cc(Br)nc(-c2ccccc2)n1             [NH-]c1cc(Br)nc(-c2ccccc2)n1             3.135
CC(=O)C1=Cc2cccc(S(C)(=O)=O)c2[N]1      CC(=O)c1cc2cccc(S(C)(=O)=O)c2[n-]1       3.530
N#C[CH]C(=O)C=CC#N                      N#CC=CC(=O)[CH-]C#N                      3.585